Electron affinities of radicals (computed, isolated molecules, 298.15 K, machine-learned potential, ±0.02 eV):

{"radical": "[CH2]C(=O)NCCOC=O", "anion": "[CH2-]C(=O)NCCOC=O", "electron_affinity_ev": 1.844}
{"radical": "CC(=O)[N]CCOC=O", "anion": "CC(=O)[N-]CCOC=O", "electron_affinity_ev": 3.031}
{"radical": "[CH2]C(=O)OCCOC=O", "anion": "[CH2-]C(=O)OCCOC=O", "electron_affinity_ev": 2.120}
{"radical": "COC(=O)[CH]COC=O", "anion": "COC(=O)[CH-]COC=O", "electron_affinity_ev": 2.250}
{"radical": "[CH2]S(=O)(=O)CCOC=O", "anion": "[CH2-]S(=O)(=O)CCOC=O", "electron_affinity_ev": 2.496}